Bond dissociation enthalpies, calculated (gas phase, 298.15 K, some bonds left out, machine-learned potential, ±2 kJ/mol)

**CN(C)C1C(=O)NC1c1ccco1**

{"bond": "C-H", "radicals_formed": "CN(C)C1C(=O)NC1c1[c]cco1 + hydrogen atom, [H]", "bond_dissociation_enthalpy_kj_per_mol": 503.2}
{"bond": "C-H", "radicals_formed": "CN(C)C1C(=O)NC1c1cc[c]o1 + hydrogen atom, [H]", "bond_dissociation_enthalpy_kj_per_mol": 502.2}
{"bond": "C-H", "radicals_formed": "CN(C)C1C(=O)NC1c1c[c]co1 + hydrogen atom, [H]", "bond_dissociation_enthalpy_kj_per_mol": 501.9}
{"bond": "C-C", "radicals_formed": "CN(C)C1[CH]NC1=O + [c]1ccco1", "bond_dissociation_enthalpy_kj_per_mol": 467.3}
{"bond": "C-H", "radicals_formed": "[CH2]N(C)C1C(=O)NC1c1ccco1 + hydrogen atom, [H]", "bond_dissociation_enthalpy_kj_per_mol": 392.3}
{"bond": "C-H", "radicals_formed": "CN(C)[C]1C(=O)NC1c1ccco1 + hydrogen atom, [H]", "bond_dissociation_enthalpy_kj_per_mol": 358.7}
{"bond": "C-H", "radicals_formed": "CN(C)C1[C](c2ccco2)NC1=O + hydrogen atom, [H]", "bond_dissociation_enthalpy_kj_per_mol": 355.1}
{"bond": "C-N", "radicals_formed": "C[N]C + O=C1[CH]C(c2ccco2)N1", "bond_dissociation_enthalpy_kj_per_mol": 341.9}
{"bond": "C-N", "radicals_formed": "methyl radical, [CH3] + C[N]C1C(=O)NC1c1ccco1", "bond_dissociation_enthalpy_kj_per_mol": 322.9}

**CC(OS(C)(=O)=O)c1ccc(Cl)cc1**

{"bond": "C-H", "radicals_formed": "CC(OS(C)(=O)=O)c1c[c]c(Cl)cc1 + hydrogen atom, [H]", "bond_dissociation_enthalpy_kj_per_mol": 480.3}
{"bond": "C-H", "radicals_formed": "CC(OS(C)(=O)=O)c1[c]cc(Cl)cc1 + hydrogen atom, [H]", "bond_dissociation_enthalpy_kj_per_mol": 476.0}
{"bond": "C-H", "radicals_formed": "[CH2]S(=O)(=O)OC(C)c1ccc(Cl)cc1 + hydrogen atom, [H]", "bond_dissociation_enthalpy_kj_per_mol": 437.5}
{"bond": "C-C", "radicals_formed": "C[CH]OS(C)(=O)=O + Clc1cc[c]cc1", "bond_dissociation_enthalpy_kj_per_mol": 431.7}
{"bond": "C-H", "radicals_formed": "[CH2]C(OS(C)(=O)=O)c1ccc(Cl)cc1 + hydrogen atom, [H]", "bond_dissociation_enthalpy_kj_per_mol": 431.7}
{"bond": "C-Cl", "radicals_formed": "CC(OS(C)(=O)=O)c1cc[c]cc1 + chlorine atom, [Cl]", "bond_dissociation_enthalpy_kj_per_mol": 405.3}
{"bond": "C-H", "radicals_formed": "C[C](OS(C)(=O)=O)c1ccc(Cl)cc1 + hydrogen atom, [H]", "bond_dissociation_enthalpy_kj_per_mol": 370.3}
{"bond": "O-S", "radicals_formed": "CC([O])c1ccc(Cl)cc1 + C[S](=O)=O", "bond_dissociation_enthalpy_kj_per_mol": 348.5}
{"bond": "C-C", "radicals_formed": "methyl radical, [CH3] + CS(=O)(=O)O[CH]c1ccc(Cl)cc1", "bond_dissociation_enthalpy_kj_per_mol": 334.6}
{"bond": "C-S", "radicals_formed": "CC(O[S](=O)=O)c1ccc(Cl)cc1 + methyl radical, [CH3]", "bond_dissociation_enthalpy_kj_per_mol": 329.4}
{"bond": "C-O", "radicals_formed": "C[CH]c1ccc(Cl)cc1 + CS([O])(=O)=O", "bond_dissociation_enthalpy_kj_per_mol": 324.9}

**CN(C=CC(F)(F)F)CC(C)(C)C**

{"bond": "C-F", "radicals_formed": "CN(C=C[C](F)F)CC(C)(C)C + fluorine atom, [F]", "bond_dissociation_enthalpy_kj_per_mol": 501.8}
{"bond": "C-H", "radicals_formed": "CN(C=[C]C(F)(F)F)CC(C)(C)C + hydrogen atom, [H]", "bond_dissociation_enthalpy_kj_per_mol": 484.8}
{"bond": "C-C", "radicals_formed": "[CH]=CN(C)CC(C)(C)C + F[C](F)F", "bond_dissociation_enthalpy_kj_per_mol": 479.8}
{"bond": "C-H", "radicals_formed": "CN([C]=CC(F)(F)F)CC(C)(C)C + hydrogen atom, [H]", "bond_dissociation_enthalpy_kj_per_mol": 451.5}
{"bond": "C-H", "radicals_formed": "[CH2]C(C)(C)CN(C)C=CC(F)(F)F + hydrogen atom, [H]", "bond_dissociation_enthalpy_kj_per_mol": 427.8}
{"bond": "C-N", "radicals_formed": "C[N]CC(C)(C)C + [CH]=CC(F)(F)F", "bond_dissociation_enthalpy_kj_per_mol": 417.4}
{"bond": "C-H", "radicals_formed": "CN([CH]C(C)(C)C)C=CC(F)(F)F + hydrogen atom, [H]", "bond_dissociation_enthalpy_kj_per_mol": 398.2}
{"bond": "C-H", "radicals_formed": "[CH2]N(C=CC(F)(F)F)CC(C)(C)C + hydrogen atom, [H]", "bond_dissociation_enthalpy_kj_per_mol": 382.6}
{"bond": "C-C", "radicals_formed": "C[C](C)CN(C)C=CC(F)(F)F + methyl radical, [CH3]", "bond_dissociation_enthalpy_kj_per_mol": 363.6}
{"bond": "C-C", "radicals_formed": "[CH2]N(C)C=CC(F)(F)F + tert-butyl radical, C[C](C)C", "bond_dissociation_enthalpy_kj_per_mol": 328.9}
{"bond": "C-N", "radicals_formed": "C[N]C=CC(F)(F)F + [CH2]C(C)(C)C", "bond_dissociation_enthalpy_kj_per_mol": 313.5}
{"bond": "C-N", "radicals_formed": "methyl radical, [CH3] + CC(C)(C)C[N]C=CC(F)(F)F", "bond_dissociation_enthalpy_kj_per_mol": 303.9}

**N#Cc1ccc(Cc2ccccc2)cn1**

{"bond": "C-C", "radicals_formed": "[C]#N + [c]1ccc(Cc2ccccc2)cn1", "bond_dissociation_enthalpy_kj_per_mol": 529.7}
{"bond": "C-H", "radicals_formed": "N#Cc1[c]cc(Cc2ccccc2)cn1 + hydrogen atom, [H]", "bond_dissociation_enthalpy_kj_per_mol": 478.2}
{"bond": "C-H", "radicals_formed": "N#Cc1c[c]c(Cc2ccccc2)cn1 + hydrogen atom, [H]", "bond_dissociation_enthalpy_kj_per_mol": 473.4}
{"bond": "C-H", "radicals_formed": "N#Cc1ccc(Cc2cc[c]cc2)cn1 + hydrogen atom, [H]", "bond_dissociation_enthalpy_kj_per_mol": 473.4}
{"bond": "C-H", "radicals_formed": "N#Cc1ccc(Cc2c[c]ccc2)cn1 + hydrogen atom, [H]", "bond_dissociation_enthalpy_kj_per_mol": 471.6}
{"bond": "C-H", "radicals_formed": "N#Cc1ccc(Cc2[c]cccc2)cn1 + hydrogen atom, [H]", "bond_dissociation_enthalpy_kj_per_mol": 471.2}
{"bond": "C-H", "radicals_formed": "N#Cc1ccc(Cc2ccccc2)[c]n1 + hydrogen atom, [H]", "bond_dissociation_enthalpy_kj_per_mol": 449.7}
{"bond": "C-C", "radicals_formed": "N#Cc1cc[c]cn1 + benzyl radical, [CH2]c1ccccc1", "bond_dissociation_enthalpy_kj_per_mol": 387.0}
{"bond": "C-C", "radicals_formed": "[CH2]c1ccc(C#N)nc1 + phenyl radical, [c]1ccccc1", "bond_dissociation_enthalpy_kj_per_mol": 377.4}
{"bond": "C-H", "radicals_formed": "N#Cc1ccc([CH]c2ccccc2)cn1 + hydrogen atom, [H]", "bond_dissociation_enthalpy_kj_per_mol": 347.1}

**Cc1cccc(CCCO)c1**

{"bond": "C-H", "radicals_formed": "Cc1[c]ccc(CCCO)c1 + hydrogen atom, [H]", "bond_dissociation_enthalpy_kj_per_mol": 471.5}
{"bond": "C-H", "radicals_formed": "Cc1cc[c]c(CCCO)c1 + hydrogen atom, [H]", "bond_dissociation_enthalpy_kj_per_mol": 471.3}
{"bond": "C-H", "radicals_formed": "Cc1c[c]cc(CCCO)c1 + hydrogen atom, [H]", "bond_dissociation_enthalpy_kj_per_mol": 469.6}
{"bond": "C-H", "radicals_formed": "Cc1[c]c(CCCO)ccc1 + hydrogen atom, [H]", "bond_dissociation_enthalpy_kj_per_mol": 469.5}
{"bond": "O-H", "radicals_formed": "Cc1cccc(CCC[O])c1 + hydrogen atom, [H]", "bond_dissociation_enthalpy_kj_per_mol": 438.4}
{"bond": "C-C", "radicals_formed": "Cc1c[c]ccc1 + [CH2]CCO", "bond_dissociation_enthalpy_kj_per_mol": 432.1}
{"bond": "C-C", "radicals_formed": "methyl radical, [CH3] + OCCCc1c[c]ccc1", "bond_dissociation_enthalpy_kj_per_mol": 430.3}
{"bond": "C-H", "radicals_formed": "Cc1cccc(C[CH]CO)c1 + hydrogen atom, [H]", "bond_dissociation_enthalpy_kj_per_mol": 417.4}
{"bond": "C-O", "radicals_formed": "[CH2]CCc1cccc(C)c1 + hydroxyl radical, [OH]", "bond_dissociation_enthalpy_kj_per_mol": 396.3}
{"bond": "C-H", "radicals_formed": "Cc1cccc(CC[CH]O)c1 + hydrogen atom, [H]", "bond_dissociation_enthalpy_kj_per_mol": 395.7}
{"bond": "C-H", "radicals_formed": "[CH2]c1cccc(CCCO)c1 + hydrogen atom, [H]", "bond_dissociation_enthalpy_kj_per_mol": 376.1}
{"bond": "C-H", "radicals_formed": "Cc1cccc([CH]CCO)c1 + hydrogen atom, [H]", "bond_dissociation_enthalpy_kj_per_mol": 368.6}
{"bond": "C-C", "radicals_formed": "[CH2]Cc1cccc(C)c1 + [CH2]O", "bond_dissociation_enthalpy_kj_per_mol": 365.8}
{"bond": "C-C", "radicals_formed": "[CH2]c1cccc(C)c1 + [CH2]CO", "bond_dissociation_enthalpy_kj_per_mol": 326.5}

**N#CC(N)CF**

{"bond": "C-F", "radicals_formed": "[CH2]C(N)C#N + fluorine atom, [F]", "bond_dissociation_enthalpy_kj_per_mol": 471.4}
{"bond": "C-C", "radicals_formed": "[C]#N + N[CH]CF", "bond_dissociation_enthalpy_kj_per_mol": 455.7}
{"bond": "N-H", "radicals_formed": "N#CC([NH])CF + hydrogen atom, [H]", "bond_dissociation_enthalpy_kj_per_mol": 433.1}
{"bond": "C-H", "radicals_formed": "N#CC(N)[CH]F + hydrogen atom, [H]", "bond_dissociation_enthalpy_kj_per_mol": 426.6}
{"bond": "C-H", "radicals_formed": "N#C[C](N)CF + hydrogen atom, [H]", "bond_dissociation_enthalpy_kj_per_mol": 344.8}
{"bond": "C-N", "radicals_formed": "N#C[CH]CF + amino radical, [NH2]", "bond_dissociation_enthalpy_kj_per_mol": 332.5}
{"bond": "C-C", "radicals_formed": "N#C[CH]N + [CH2]F", "bond_dissociation_enthalpy_kj_per_mol": 312.9}